Calculated geometry and vibrations of C=C[C@@](O/C=N\c1ccccc1)(c1cnon1)[C@@H]1C[C@@H](OC)[C@@H]1F, C17H18FN3O3 (gas phase, Å, at the energy minimum)

Frequencies (harmonic, cm-1): 18, 20, 43, 48, 56, 64, 69, 81, 100, 106, 122, 161, 166, 188, 211, 227, 253, 276, 285, 300, 320, 344, 377, 402, 410, 436, 475, 500, 521, 529, 581, 584, 629, 630, 639, 658, 708, 711, 730, 775, 792, 808, 847, 848, 886, 895, 917, 925, 932, 955, 958, 962, 970, 981, 1000, 1012, 1014, 1017, 1026, 1042, 1045, 1049, 1064, 1076, 1095, 1126, 1134, 1160, 1164, 1170, 1184, 1187, 1190, 1197, 1215, 1230, 1232, 1246, 1265, 1275, 1297, 1312, 1323, 1349, 1368, 1383, 1408, 1420, 1423, 1449, 1456, 1480, 1483, 1491, 1502, 1517, 1525, 1594, 1629, 1647, 1694, 1722, 3006, 3052, 3068, 3076, 3089, 3102, 3145, 3152, 3159, 3172, 3178, 3181, 3183, 3193, 3200, 3209, 3253, 3271
Zero-point energy: 207.3 kcal/mol
Entropy at 298.15 K (vibrations below 60 cm^-1 counted as 60): 652.8 J/(mol K)
Rotational constants (GHz): 0.345, 0.200, 0.175

42
C17H18FN3O3
N 3.4070 -2.4700 -0.6454
C 1.2932 -3.0851 -0.8362
H 3.4507 1.9276 -2.4503
N -0.9486 -0.4087 -2.6595
H 1.0392 -0.8470 -2.8773
H 1.6457 1.7478 -2.0933
C -0.0058 0.4019 1.8276
C 1.2823 1.1318 1.4416
H -2.1160 1.8651 2.2509
F 1.1878 2.1630 0.5370
H 0.2202 -3.0879 -0.9120
H -4.0874 -1.2534 0.5612
C -3.9115 0.8274 0.0604
C -1.3127 1.9334 2.9891
N 1.9754 -4.1915 -0.8975
C 2.9258 0.3053 -1.2371
C 1.8965 -0.5238 -0.5075
O -0.5889 0.7182 3.0562
C -1.9378 0.0094 -1.7324
C 0.7939 -0.9092 1.8226
O 0.5579 -0.2708 -0.9377
C -2.6016 -0.9304 -0.9462
C -3.2573 1.7607 -0.7372
H 1.7895 1.5062 2.3320
C 0.2310 -0.5301 -2.2275
C 2.1937 -1.9954 -0.6793
O 3.2849 -3.8249 -0.7758
H -3.5104 2.8092 -0.6624
C -3.5814 -0.5194 -0.0501
H 1.1342 -1.1597 2.8246
H 2.9267 -0.3779 1.3433
H -0.7313 0.4431 1.0102
H 3.9443 -0.0397 -1.1117
H -0.6603 2.7688 2.7214
C 2.6540 1.3798 -1.9698
H -1.7337 2.1088 3.9745
H -2.3496 -1.9777 -1.0451
H -4.6750 1.1448 0.7560
C 1.9093 -0.2132 0.9934
H -1.7620 2.0771 -2.2553
C -2.2748 1.3568 -1.6335
H 0.3028 -1.7702 1.3781